## Isomers of C9H10O4 (calculated, isolated molecules, 298.15 K, ±2 kJ/mol)

| isomer | ΔH relative to the lowest isomer listed (kJ/mol) |
| --- | --- |
| C#CCC(=O)/C=C/[C@H](O)CC(=O)O | 0.0 |
| CC#C[C@H](O)/C=C/C(=O)CC(=O)O | 6.6 |
| CC#CC(=O)/C=C/[C@H](O)C(=O)OC | 41.3 |
| CC#C[C@H](O)/C=C/C(=O)C(=O)OC | 78.1 |